Conformers (computed, gas phase, atoms numbered as in the SMILES, hydrogens last, ±0.1 kcal/mol)

**FC(F)(F)/C=C/C=C\C=C/S**

conformer: shape, ΔE (kcal/mol)
1: F1-C2-C5-C6 -121°; C5-C6-C7-C8 180°; C7-C8-C9-C10 -180°; C9-C10-S11-H18 180°, 0.00
2: F1-C2-C5-C6 -1°; C5-C6-C7-C8 179°; C7-C8-C9-C10 173°; C9-C10-S11-H18 -10°, 0.77
3: F1-C2-C5-C6 124°; C5-C6-C7-C8 177°; C7-C8-C9-C10 -57°; C9-C10-S11-H18 -4°, 2.38
4: F1-C2-C5-C6 -1°; C5-C6-C7-C8 -38°; C7-C8-C9-C10 171°; C9-C10-S11-H18 164°, 2.81

**FC(F)(F)/C=C/C=C/C=C\c1ccc(Cl)cc1**

1: F1-C2-C5-C6 -119°; C5-C6-C7-C8 -179°; C7-C8-C9-C10 177°; C9-C10-C11-C12 -41°, 0.00
2: F1-C2-C5-C6 0°; C5-C6-C7-C8 180°; C7-C8-C9-C10 180°; C9-C10-C11-C12 88°, 1.72
3: F1-C2-C5-C6 -122°; C5-C6-C7-C8 25°; C7-C8-C9-C10 -175°; C9-C10-C11-C12 -141°, 2.93
4: F1-C2-C5-C6 120°; C5-C6-C7-C8 -179°; C7-C8-C9-C10 -36°; C9-C10-C11-C12 139°, 3.81

**FC(F)(F)O/C=C/C=C/C=C/Br**

1: F1-C2-O5-C6 -180°; C2-O5-C6-C7 180°; C6-C7-C8-C9 -180°; C8-C9-C10-C11 180°, 0.00
2: F1-C2-O5-C6 -180°; C2-O5-C6-C7 0°; C6-C7-C8-C9 180°; C8-C9-C10-C11 -180°, 1.23
3: F1-C2-O5-C6 -59°; C2-O5-C6-C7 166°; C6-C7-C8-C9 -32°; C8-C9-C10-C11 179°, 2.96
4: F1-C2-O5-C6 60°; C2-O5-C6-C7 178°; C6-C7-C8-C9 179°; C8-C9-C10-C11 -33°, 3.08
5: F1-C2-O5-C6 -61°; C2-O5-C6-C7 1°; C6-C7-C8-C9 -178°; C8-C9-C10-C11 34°, 4.32

**FC(F)(F)O/C=C/C=C\C=C\Br**

1: F1-C2-O5-C6 60°; C2-O5-C6-C7 -180°; C6-C7-C8-C9 -180°; C8-C9-C10-C11 180°, 0.00
2: F1-C2-O5-C6 61°; C2-O5-C6-C7 0°; C6-C7-C8-C9 -180°; C8-C9-C10-C11 -180°, 1.21
3: F1-C2-O5-C6 -59°; C2-O5-C6-C7 -180°; C6-C7-C8-C9 42°; C8-C9-C10-C11 -174°, 2.87
4: F1-C2-O5-C6 -60°; C2-O5-C6-C7 -175°; C6-C7-C8-C9 175°; C8-C9-C10-C11 -43°, 2.96